Conformers, calculated (isolated molecules, atoms numbered as in the SMILES, hydrogens last, from a machine-learned potential, ±0.4 kJ/mol):

**FCCOCOCC(F)F**

{"conformer": "1", "shape": "F1-C2-C3-O4 70°; C2-C3-O4-C5 -132°; C3-O4-C5-O6 66°; O4-C5-O6-C7 67°; C5-O6-C7-C8 -165°", "energy_above_the_lowest_kj_per_mol": 0.00}
{"conformer": "2", "shape": "F1-C2-C3-O4 -69°; C2-C3-O4-C5 95°; C3-O4-C5-O6 69°; O4-C5-O6-C7 64°; C5-O6-C7-C8 -175°", "energy_above_the_lowest_kj_per_mol": 1.13}
{"conformer": "3", "shape": "F1-C2-C3-O4 -178°; C2-C3-O4-C5 -179°; C3-O4-C5-O6 -68°; O4-C5-O6-C7 -66°; C5-O6-C7-C8 -173°", "energy_above_the_lowest_kj_per_mol": 4.24}
{"conformer": "4", "shape": "F1-C2-C3-O4 -58°; C2-C3-O4-C5 -78°; C3-O4-C5-O6 73°; O4-C5-O6-C7 65°; C5-O6-C7-C8 99°", "energy_above_the_lowest_kj_per_mol": 4.50}
{"conformer": "5", "shape": "F1-C2-C3-O4 -82°; C2-C3-O4-C5 60°; C3-O4-C5-O6 -85°; O4-C5-O6-C7 -67°; C5-O6-C7-C8 168°", "energy_above_the_lowest_kj_per_mol": 7.29}

**CN1CN[C@H]([N+](=O)[O-])C[C@H]1F**

{"conformer": "1", "shape": "N4-C5-N6-O7 144°; C1 on N2 equatorial; N6 on C5 equatorial; F11 on C10 axial", "energy_above_the_lowest_kj_per_mol": 0.00}
{"conformer": "2", "shape": "N4-C5-N6-O7 -138°; C1 on N2 equatorial; N6 on C5 equatorial; F11 on C10 axial", "energy_above_the_lowest_kj_per_mol": 9.35}
{"conformer": "3", "shape": "N4-C5-N6-O7 3°", "energy_above_the_lowest_kj_per_mol": 20.40}
{"conformer": "4", "shape": "N4-C5-N6-O7 -50°", "energy_above_the_lowest_kj_per_mol": 21.83}
{"conformer": "5", "shape": "N4-C5-N6-O7 47°", "energy_above_the_lowest_kj_per_mol": 26.87}

**CN1CN[C@H]([N+](=O)[O-])C[C@@H]1F**

{"conformer": "1", "shape": "N4-C5-N6-O7 8°; C1 on N2 equatorial; N6 on C5 axial; F11 on C10 axial", "energy_above_the_lowest_kj_per_mol": 0.00}
{"conformer": "2", "shape": "N4-C5-N6-O7 146°; C1 on N2 equatorial; N6 on C5 equatorial; F11 on C10 equatorial", "energy_above_the_lowest_kj_per_mol": 17.86}
{"conformer": "3", "shape": "N4-C5-N6-O7 -42°", "energy_above_the_lowest_kj_per_mol": 22.05}
{"conformer": "4", "shape": "N4-C5-N6-O7 1°", "energy_above_the_lowest_kj_per_mol": 24.10}
{"conformer": "5", "shape": "N4-C5-N6-O7 -169°", "energy_above_the_lowest_kj_per_mol": 26.14}

**O=S(=O)(CO)NCC1CC1**

{"conformer": "1", "shape": "O1-S2-C4-O5 179°; S2-C4-O5-H13 -56°; O1-S2-N6-C7 -174°; S2-N6-C7-C8 158°; N6-C7-C8-C9 152°", "energy_above_the_lowest_kj_per_mol": 0.00}
{"conformer": "2", "shape": "O1-S2-C4-O5 -176°; S2-C4-O5-H13 53°; O1-S2-N6-C7 -12°; S2-N6-C7-C8 87°; N6-C7-C8-C9 151°", "energy_above_the_lowest_kj_per_mol": 0.30}
{"conformer": "3", "shape": "O1-S2-C4-O5 -179°; S2-C4-O5-H13 58°; O1-S2-N6-C7 148°; S2-N6-C7-C8 180°; N6-C7-C8-C9 151°", "energy_above_the_lowest_kj_per_mol": 0.35}
{"conformer": "4", "shape": "O1-S2-C4-O5 180°; S2-C4-O5-H13 -57°; O1-S2-N6-C7 -172°; S2-N6-C7-C8 152°; N6-C7-C8-C9 -79°", "energy_above_the_lowest_kj_per_mol": 3.36}
{"conformer": "5", "shape": "O1-S2-C4-O5 179°; S2-C4-O5-H13 -57°; O1-S2-N6-C7 -149°; S2-N6-C7-C8 176°; N6-C7-C8-C9 148°", "energy_above_the_lowest_kj_per_mol": 3.94}